Conformers (computed, gas phase, atoms numbered as in the SMILES, hydrogens last, machine-learned potential, ±0.004 eV)

N#CC[C@@H]1C=C[C@H](CC#N)C=C1

{"conformer": "1", "shape": "C2-C3-C4-C5 62°; C6-C7-C8-C9 174°", "delta_e_ev": 0.000}
{"conformer": "2", "shape": "C2-C3-C4-C5 -176°; C6-C7-C8-C9 60°", "delta_e_ev": 0.054}
{"conformer": "3", "shape": "C2-C3-C4-C5 -175°; C6-C7-C8-C9 175°", "delta_e_ev": 0.066}
{"conformer": "4", "shape": "C2-C3-C4-C5 63°; C6-C7-C8-C9 -63°", "delta_e_ev": 0.204}

O=C(O)Cc1cccc(CCl)c1

{"conformer": "1", "shape": "O1-C2-O3-H13 -1°; O1-C2-C4-C5 96°; C2-C4-C5-C6 -82°; C8-C9-C10-Cl11 -93°", "delta_e_ev": 0.000}
{"conformer": "2", "shape": "O1-C2-O3-H13 1°; O1-C2-C4-C5 -89°; C2-C4-C5-C6 -94°; C8-C9-C10-Cl11 -82°", "delta_e_ev": 0.000}
{"conformer": "3", "shape": "O1-C2-O3-H13 0°; O1-C2-C4-C5 -13°; C2-C4-C5-C6 -115°; C8-C9-C10-Cl11 -88°", "delta_e_ev": 0.004}
{"conformer": "4", "shape": "O1-C2-O3-H13 177°; O1-C2-C4-C5 -155°; C2-C4-C5-C6 83°; C8-C9-C10-Cl11 -99°", "delta_e_ev": 0.144}